Enthalpies of homolysis, computed (isolated molecules, 298.15 K, from a machine-learned potential, ±2 kJ/mol):

CC(=O)NCOC(=O)CC(F)(F)F

bond	radicals formed	enthalpy of homolysis (kJ/mol)
C-F	CC(=O)NCOC(=O)C[C](F)F + [F]	530
N-H	CC(=O)[N]COC(=O)CC(F)(F)F + [H]	463
C-O	CC(=O)NC[O] + O=[C]CC(F)(F)F	423
C-H	CC(=O)NCOC(=O)[CH]C(F)(F)F + [H]	419
C-N	CC([NH])=O + [CH2]OC(=O)CC(F)(F)F	416
C-H	CC(=O)N[CH]OC(=O)CC(F)(F)F + [H]	413
C-N	C[C]=O + [NH]COC(=O)CC(F)(F)F	412
C-H	[CH2]C(=O)NCOC(=O)CC(F)(F)F + [H]	412
C-C	[CH2]C(=O)OCNC(C)=O + F[C](F)F	390
C-C	CC(=O)NCO[C]=O + [CH2]C(F)(F)F	389
C-C	[CH3] + O=[C]NCOC(=O)CC(F)(F)F	376
C-O	[CH2]NC(C)=O + [O]C(=O)CC(F)(F)F	371

CC(=O)NCOC(=O)CC(N)=O

bond	radicals formed	enthalpy of homolysis (kJ/mol)
N-H	CC(=O)NCOC(=O)CC([NH])=O + [H]	478
N-H	CC(=O)[N]COC(=O)CC(N)=O + [H]	466
C-O	CC(=O)NC[O] + NC(=O)C[C]=O	425
C-N	CC(=O)NCOC(=O)C[C]=O + [NH2]	425
C-H	[CH2]C(=O)NCOC(=O)CC(N)=O + [H]	416
C-N	CC([NH])=O + [CH2]OC(=O)CC(N)=O	414
C-H	CC(=O)N[CH]OC(=O)CC(N)=O + [H]	414
C-N	C[C]=O + [NH]COC(=O)CC(N)=O	412
C-H	CC(=O)NCOC(=O)[CH]C(N)=O + [H]	389
C-C	CC(=O)NCO[C]=O + [CH2]C(N)=O	380
C-C	[CH3] + NC(=O)CC(=O)OCN[C]=O	375
C-O	[CH2]NC(C)=O + NC(=O)CC([O])=O	370
C-C	[CH2]C(=O)OCNC(C)=O + N[C]=O	349

CC(=O)NCOC(=O)CC1CC1

bond	radicals formed	enthalpy of homolysis (kJ/mol)
N-H	CC(=O)[N]COC(=O)CC1CC1 + [H]	462
C-H	CC(=O)NCOC(=O)CC1[CH]C1 + [H]	456
C-H	CC(=O)NCOC(=O)C[C]1CC1 + [H]	450
C-O	CC(=O)NC[O] + O=[C]CC1CC1	422
C-N	C[C]=O + [NH]COC(=O)CC1CC1	414
C-N	CC([NH])=O + [CH2]OC(=O)CC1CC1	414
C-H	[CH2]C(=O)NCOC(=O)CC1CC1 + [H]	411
C-H	CC(=O)N[CH]OC(=O)CC1CC1 + [H]	410
C-C	[CH2]C(=O)OCNC(C)=O + [CH]1CC1	396
C-C	CC(=O)NCO[C]=O + [CH2]C1CC1	382
C-H	CC(=O)NCOC(=O)[CH]C1CC1 + [H]	376
C-C	[CH3] + O=[C]NCOC(=O)CC1CC1	373
C-O	[CH2]NC(C)=O + [O]C(=O)CC1CC1	362

CC(=O)NCOC(=O)CCN

bond	radicals formed	enthalpy of homolysis (kJ/mol)
N-H	CC(=O)[N]COC(=O)CCN + [H]	463
C-O	CC(=O)NC[O] + NCC[C]=O	424
N-H	CC(=O)NCOC(=O)CC[NH] + [H]	420
C-H	CC(=O)N[CH]OC(=O)CCN + [H]	416
C-N	CC([NH])=O + [CH2]OC(=O)CCN	414
C-H	[CH2]C(=O)NCOC(=O)CCN + [H]	413
C-N	C[C]=O + [NH]COC(=O)CCN	410
C-H	CC(=O)NCOC(=O)[CH]CN + [H]	404
C-C	CC(=O)NCO[C]=O + [CH2]CN	401
C-H	CC(=O)NCOC(=O)C[CH]N + [H]	390
C-C	[CH3] + NCCC(=O)OCN[C]=O	377
C-O	[CH2]NC(C)=O + NCCC([O])=O	364
C-N	[CH2]CC(=O)OCNC(C)=O + [NH2]	363
C-C	[CH2]C(=O)OCNC(C)=O + [CH2]N	335

CC(=O)NCOC(=O)CF

bond	radicals formed	enthalpy of homolysis (kJ/mol)
N-H	CC(=O)[N]COC(=O)CF + [H]	463
C-F	[CH2]C(=O)OCNC(C)=O + [F]	436
C-O	CC(=O)NC[O] + O=[C]CF	420
C-N	CC([NH])=O + [CH2]OC(=O)CF	416
C-N	C[C]=O + [NH]COC(=O)CF	414
C-H	CC(=O)N[CH]OC(=O)CF + [H]	413
C-H	[CH2]C(=O)NCOC(=O)CF + [H]	412
C-H	CC(=O)NCOC(=O)[CH]F + [H]	392
C-C	CC(=O)NCO[C]=O + [CH2]F	382
C-C	[CH3] + O=[C]NCOC(=O)CF	375
C-O	[CH2]NC(C)=O + [O]C(=O)CF	370

CC(=O)NCOC(=O)CO

bond	radicals formed	enthalpy of homolysis (kJ/mol)
N-H	CC(=O)[N]COC(=O)CO + [H]	468
O-H	CC(=O)NCOC(=O)C[O] + [H]	458
C-O	CC(=O)NC[O] + O=[C]CO	428
C-N	CC([NH])=O + [CH2]OC(=O)CO	415
C-H	CC(=O)N[CH]OC(=O)CO + [H]	413
C-H	[CH2]C(=O)NCOC(=O)CO + [H]	412
C-N	C[C]=O + [NH]COC(=O)CO	411
C-C	CC(=O)NCO[C]=O + [CH2]O	382
C-O	[CH2]C(=O)OCNC(C)=O + [OH]	379
C-C	[CH3] + O=[C]NCOC(=O)CO	375
C-O	[CH2]NC(C)=O + [O]C(=O)CO	375
C-H	CC(=O)NCOC(=O)[CH]O + [H]	353

CC(=O)NCOC(=O)COC(C)=O

bond	radicals formed	enthalpy of homolysis (kJ/mol)
N-H	CC(=O)[N]COC(=O)COC(C)=O + [H]	467
C-O	CC(=O)NCOC(=O)C[O] + C[C]=O	433
C-O	CC(=O)NC[O] + CC(=O)OC[C]=O	431
C-N	CC([NH])=O + [CH2]OC(=O)COC(C)=O	424
C-H	CC(=O)N[CH]OC(=O)COC(C)=O + [H]	419
C-N	C[C]=O + CC(=O)OCC(=O)OC[NH]	419
C-H	[CH2]C(=O)OCC(=O)OCNC(C)=O + [H]	416
C-H	[CH2]C(=O)NCOC(=O)COC(C)=O + [H]	415
C-C	CC(=O)NCOC(=O)CO[C]=O + [CH3]	410
C-H	CC(=O)NCOC(=O)[CH]OC(C)=O + [H]	396
C-C	CC(=O)NCO[C]=O + [CH2]OC(C)=O	390
C-C	[CH3] + CC(=O)OCC(=O)OCN[C]=O	381
C-O	[CH2]NC(C)=O + CC(=O)OCC([O])=O	378
C-O	[CH2]C(=O)OCNC(C)=O + CC([O])=O	354

CC(=O)NCOC(=O)CP(C)(C)=O

bond	radicals formed	enthalpy of homolysis (kJ/mol)
N-H	CC(=O)[N]COC(=O)CP(C)(C)=O + [H]	469
C-O	CC(=O)NC[O] + CP(C)(=O)C[C]=O	438
C-H	[CH2]P(C)(=O)CC(=O)OCNC(C)=O + [H]	431
C-N	CC([NH])=O + [CH2]OC(=O)CP(C)(C)=O	427
C-N	C[C]=O + CP(C)(=O)CC(=O)OC[NH]	426
C-H	CC(=O)NCOC(=O)[CH]P(C)(C)=O + [H]	422
C-H	[CH2]C(=O)NCOC(=O)CP(C)(C)=O + [H]	420
C-H	CC(=O)N[CH]OC(=O)CP(C)(C)=O + [H]	419
C-C	CC(=O)NCO[C]=O + [CH2]P(C)(C)=O	408
C-C	[CH3] + CP(C)(=O)CC(=O)OCN[C]=O	385
C-O	[CH2]NC(C)=O + CP(C)(=O)CC([O])=O	377
C-P	CC(=O)NCOC(=O)C[P](C)=O + [CH3]	376
C-P	[CH2]C(=O)OCNC(C)=O + C[P](C)=O	354